## Calculated isomers (isolated molecules, 298.15 K, ±1 kJ/mol)

### C8H12ClNO2

isomer: ΔH relative to the lowest isomer listed (kJ/mol)
- C=C[C@@H](CCl)N/C=C/OC(C)=O: 9.1
- C=C[C@@H](CCl)N/C=C\OC(C)=O: 0.0

### C15H24N2O3S

- CC(C)(C)[C@H]1C[C@H]([C@@H](O)[C@@H]2CCS[C@]2(C#N)C[N+](=O)[O-])C1: 8.3
- CC(C)(C)[C@H]1C[C@@H]([C@@H](O)[C@@H]2CCS[C@@]2(C#N)C[N+](=O)[O-])C1: 8.0
- CC(C)(C)[C@H]1C[C@@H]([C@@H](O)[C@H]2CCS[C@@]2(C#N)C[N+](=O)[O-])C1: 6.4
- CC(C)(C)[C@H]1C[C@@H]([C@@H](O)[C@H]2CCS[C@]2(C#N)C[N+](=O)[O-])C1: 0.0

### C11H12N2

- C/N=C(\CCC#N)c1ccccc1: 5.5
- C/N=C(/CCC#N)c1ccccc1: 0.0